**Calculated conformers of COC(=O)[C@@]12CCC[C@@H]1COCC2 (isolated molecules, atoms numbered as in the SMILES, hydrogens last, ±0.1 kcal/mol)**

conformer: shape | relative energy (kcal/mol)
- 1: C1-O2-C3-O4 0°; O2-C3-C5-C6 67°; C3 on C5 equatorial; C6 on C5 axial; C8 on C9 equatorial | 0.00
- 2: C1-O2-C3-O4 0°; O2-C3-C5-C6 -175°; C3 on C5 equatorial; C6 on C5 axial; C8 on C9 equatorial | 0.08
- 3: C1-O2-C3-O4 0°; O2-C3-C5-C6 -66° | 2.33